Calculated bonds broken and formed (isolated molecules, 298.15 K, bond dissociation enthalpies in kcal/mol, ±0.6 kcal/mol):

O=[N+]([O-])c1ccc(C(O)C=CC2CCC2)cc1 + C -> CC(O)c1ccc([N+](=O)[O-])cc1 + C=CC1CCC1: ΔH 4.7 kcal/mol
  broken: C-C in O=[N+]([O-])c1ccc(C(O)C=CC2CCC2)cc1 84.7, C-H in C 104.7
  formed: C-C in CC(O)c1ccc([N+](=O)[O-])cc1 73.6, C-H in C=CC1CCC1 111.1

OC(C=CC1CC1)c1cccs1 + Cl -> OC(Cl)(C=CC1CC1)c1cccs1 + [H][H]: ΔH 11.7 kcal/mol
  broken: C-H in OC(C=CC1CC1)c1cccs1 75.2, Cl-H in Cl 103.0
  formed: C-Cl in OC(Cl)(C=CC1CC1)c1cccs1 62.4, H-H in [H][H] 104.1

OC(C=CC1CO1)C1CCC1 + CCl -> C + OC(C=CC1CO1)C1CC(Cl)C1: ΔH -7.9 kcal/mol
  broken: H-C in OC(C=CC1CO1)C1CCC1 99.9, C-Cl in CCl 83.6
  formed: H-C in C 104.7, C-Cl in OC(C=CC1CO1)C1CC(Cl)C1 86.7

OC(C=CCF)CCl + ClCl -> OC(Cl)CCl + FCC=CCl: ΔH -20.5 kcal/mol
  broken: C-C in OC(C=CCF)CCl 97.6, Cl-Cl in ClCl 57.8
  formed: C-Cl in OC(Cl)CCl 81.1, C-Cl in FCC=CCl 94.8